Computed reaction enthalpies from bond strengths (isolated molecules, 298.15 K, bond dissociation enthalpies in kJ/mol, ±2 kJ/mol)

OCc1ccc2cccc(Br)c2c1 + water (O) → Oc1ccc2cccc(Br)c2c1 + methanol (CO): ΔH 42 kJ/mol
  broken: C-C in OCc1ccc2cccc(Br)c2c1 418, O-H in water (O) 496
  formed: C-O in Oc1ccc2cccc(Br)c2c1 470, C-H in methanol (CO) 402

CC(C)(C)CCCCBr + methane (C) → CCCCCC(C)(C)C + hydrogen bromide (Br): ΔH -2 kJ/mol
  broken: C-Br in CC(C)(C)CCCCBr 299, C-H in methane (C) 438
  formed: C-C in CCCCCC(C)(C)C 374, Br-H in hydrogen bromide (Br) 365